**Heats of reaction, calculated (isolated molecules, 298.15 K, machine-learned potential, ±1.8 kJ/mol)**

reaction: type, ΔH (kJ/mol), ΔG (kJ/mol)
- FC(F)C1CC1 + [H][H] ⇌ CCCC(F)F: opening of the three-membered ring with hydrogen, -154, -122